Computed conformers (gas phase, atoms numbered as in the SMILES, hydrogens last, machine-learned potential, ±0.4 kJ/mol)

NS(=O)(=O)[C@@](Cl)(Cc1ccco1)[C@@H]1CCCC[C@H]1F

{"conformer": "1", "shape": "H20-N1-S2-O3 49°; N1-S2-C5-Cl6 -44°; S2-C5-C7-C8 -54°; C5-C7-C8-C9 102°; S2-C5-C13-C14 75°; C5 on C13 equatorial; F19 on C18 equatorial", "energy_above_the_lowest_kj_per_mol": 0.00}
{"conformer": "2", "shape": "H20-N1-S2-O3 -147°; N1-S2-C5-Cl6 -54°; S2-C5-C7-C8 -178°; C5-C7-C8-C9 91°; S2-C5-C13-C14 71°; C5 on C13 equatorial; F19 on C18 equatorial", "energy_above_the_lowest_kj_per_mol": 7.13}
{"conformer": "3", "shape": "H20-N1-S2-O3 -25°; N1-S2-C5-Cl6 -50°; S2-C5-C7-C8 177°; C5-C7-C8-C9 73°; S2-C5-C13-C14 -67°; C5 on C13 equatorial; F19 on C18 equatorial", "energy_above_the_lowest_kj_per_mol": 13.70}
{"conformer": "4", "shape": "H20-N1-S2-O3 147°; N1-S2-C5-Cl6 53°; S2-C5-C7-C8 -173°; C5-C7-C8-C9 99°; S2-C5-C13-C14 65°; C5 on C13 equatorial; F19 on C18 equatorial", "energy_above_the_lowest_kj_per_mol": 14.57}
{"conformer": "5", "shape": "H20-N1-S2-O3 -154°; N1-S2-C5-Cl6 -161°; S2-C5-C7-C8 -52°; C5-C7-C8-C9 -87°; S2-C5-C13-C14 71°; C5 on C13 equatorial; F19 on C18 equatorial", "energy_above_the_lowest_kj_per_mol": 16.61}

NS(=O)(=O)[C@@](Cl)(Cc1ccco1)[C@H]1CCCC[C@H]1F

{"conformer": "1", "shape": "H20-N1-S2-O3 179°; N1-S2-C5-Cl6 -45°; S2-C5-C7-C8 -53°; C5-C7-C8-C9 101°; S2-C5-C13-C14 179°; C5 on C13 equatorial; F19 on C18 axial", "energy_above_the_lowest_kj_per_mol": 0.00}
{"conformer": "2", "shape": "H20-N1-S2-O3 -18°; N1-S2-C5-Cl6 52°; S2-C5-C7-C8 174°; C5-C7-C8-C9 -108°; S2-C5-C13-C14 -67°; C5 on C13 equatorial; F19 on C18 axial", "energy_above_the_lowest_kj_per_mol": 16.19}
{"conformer": "3", "shape": "H20-N1-S2-O3 149°; N1-S2-C5-Cl6 42°; S2-C5-C7-C8 63°; C5-C7-C8-C9 -100°; S2-C5-C13-C14 66°; C5 on C13 equatorial; F19 on C18 axial", "energy_above_the_lowest_kj_per_mol": 20.27}
{"conformer": "4", "shape": "H20-N1-S2-O3 23°; N1-S2-C5-Cl6 60°; S2-C5-C7-C8 -179°; C5-C7-C8-C9 -116°; S2-C5-C13-C14 167°; C5 on C13 equatorial; F19 on C18 axial", "energy_above_the_lowest_kj_per_mol": 22.01}
{"conformer": "5", "shape": "H20-N1-S2-O3 18°; N1-S2-C5-Cl6 168°; S2-C5-C7-C8 -176°; C5-C7-C8-C9 79°; S2-C5-C13-C14 -82°; C5 on C13 equatorial; F19 on C18 axial", "energy_above_the_lowest_kj_per_mol": 23.13}

CN[C@@H]1CCC[C@@H]2CCCS[C@@H]21

{"conformer": "1", "shape": "C1-N2-C3-C4 -179°; N2 on C3 equatorial; C8 on C7 equatorial; S11 on C12 axial; C6 on C7 axial; C3 on C12 equatorial", "energy_above_the_lowest_kj_per_mol": 0.00}
{"conformer": "2", "shape": "C1-N2-C3-C4 -56°; N2 on C3 equatorial; C8 on C7 equatorial; S11 on C12 axial; C6 on C7 axial; C3 on C12 equatorial", "energy_above_the_lowest_kj_per_mol": 4.61}
{"conformer": "3", "shape": "C1-N2-C3-C4 -132°; N2 on C3 axial; C8 on C7 axial; S11 on C12 equatorial; C6 on C7 equatorial; C3 on C12 axial", "energy_above_the_lowest_kj_per_mol": 16.59}

CN[C@@H]1CCC[C@H]2CCCS[C@H]21

{"conformer": "1", "shape": "C1-N2-C3-C4 -72°; N2 on C3 equatorial; C8 on C7 axial; S11 on C12 equatorial; C6 on C7 equatorial; C3 on C12 axial", "energy_above_the_lowest_kj_per_mol": 0.00}
{"conformer": "2", "shape": "C1-N2-C3-C4 67°; N2 on C3 equatorial; C8 on C7 axial; S11 on C12 equatorial; C6 on C7 equatorial; C3 on C12 axial", "energy_above_the_lowest_kj_per_mol": 19.87}
{"conformer": "3", "shape": "C1-N2-C3-C4 -70°", "energy_above_the_lowest_kj_per_mol": 25.51}
{"conformer": "4", "shape": "C1-N2-C3-C4 -75°", "energy_above_the_lowest_kj_per_mol": 26.94}
{"conformer": "5", "shape": "C1-N2-C3-C4 35°; N2 on C3 axial; C8 on C7 equatorial; S11 on C12 axial; C6 on C7 axial; C3 on C12 equatorial", "energy_above_the_lowest_kj_per_mol": 30.05}

C=C[C@@H](CCO)N/C=C\c1ccc(C)cc1

{"conformer": "1", "shape": "C1-C2-C3-C4 110°; C2-C3-C4-C5 50°; C3-C4-C5-O6 60°; C4-C5-O6-H25 -177°; C2-C3-N7-C8 63°; hydrogen bond N7-H···O6 2.11 Å", "energy_above_the_lowest_kj_per_mol": 0.00}
{"conformer": "2", "shape": "C1-C2-C3-C4 -131°; C2-C3-C4-C5 54°; C3-C4-C5-O6 61°; C4-C5-O6-H25 -180°; C2-C3-N7-C8 149°; hydrogen bond N7-H···O6 2.10 Å", "energy_above_the_lowest_kj_per_mol": 2.80}
{"conformer": "3", "shape": "C1-C2-C3-C4 113°; C2-C3-C4-C5 60°; C3-C4-C5-O6 67°; C4-C5-O6-H25 -47°; C2-C3-N7-C8 165°", "energy_above_the_lowest_kj_per_mol": 4.85}
{"conformer": "4", "shape": "C1-C2-C3-C4 114°; C2-C3-C4-C5 -173°; C3-C4-C5-O6 58°; C4-C5-O6-H25 64°; C2-C3-N7-C8 65°", "energy_above_the_lowest_kj_per_mol": 5.40}
{"conformer": "5", "shape": "C1-C2-C3-C4 120°; C2-C3-C4-C5 -64°; C3-C4-C5-O6 -176°; C4-C5-O6-H25 -177°; C2-C3-N7-C8 63°", "energy_above_the_lowest_kj_per_mol": 10.04}

OCc1cccc2cncnc12

{"conformer": "1", "shape": "H13-O1-C2-C3 62°; O1-C2-C3-C4 124°; hydrogen bond O1-H···N11 2.13 Å", "energy_above_the_lowest_kj_per_mol": 0.00}
{"conformer": "2", "shape": "H13-O1-C2-C3 180°; O1-C2-C3-C4 0°", "energy_above_the_lowest_kj_per_mol": 7.70}
{"conformer": "3", "shape": "H13-O1-C2-C3 76°; O1-C2-C3-C4 7°", "energy_above_the_lowest_kj_per_mol": 8.92}